Distorted molecules, calculated positions (pm) and forces (nN, ±0.014). Atoms in the order of the SMILES, hydrogens last

# ClCC1=CCC[C@H]1C1CC1

Energy above the relaxed shape: 72 zJ

atom,x (pm),y (pm),z (pm),Fx (nN),Fy (nN),Fz (nN)
Cl1,176.8,-283.9,1.9,0.401,0.912,-0.024
C2,211.0,-103.2,-16.8,0.560,-2.723,-4.357
C3,117.6,-27.2,55.5,-5.860,3.359,3.951
C4,140.8,64.8,151.9,1.883,-0.918,-0.702
C5,20.0,135.4,203.4,-0.531,0.674,0.236
C6,-97.2,48.8,148.6,2.712,-1.031,1.455
C7,-40.3,-29.2,30.2,3.338,-0.590,-0.047
C8,-65.4,31.2,-103.1,-1.540,1.051,-1.706
C9,-196.6,-6.1,-172.0,0.532,1.710,-1.086
C10,-67.0,-54.5,-229.2,2.125,0.515,-0.745
H11,202.0,-86.6,-126.8,-0.038,-0.298,1.259
H12,312.1,-86.0,9.1,1.545,-0.002,0.825
H13,242.9,89.9,183.8,-0.756,-0.071,-0.067
H14,17.8,237.6,160.4,-0.077,-0.559,0.440
H15,19.1,147.0,314.7,-0.019,-0.250,-1.461
H16,-123.7,-21.8,227.5,-0.219,0.020,-0.136
H17,-181.5,105.9,123.7,-1.927,1.208,-0.634
H18,-75.9,-131.8,28.8,-0.115,-0.334,0.039
H19,-32.8,136.1,-114.9,-0.304,-1.064,0.058
H20,-248.4,71.7,-230.1,0.333,-0.797,0.771
H21,-259.1,-77.0,-121.7,-0.329,-0.318,0.174
H22,-38.0,-159.0,-215.0,-0.376,0.528,-0.189
H23,-23.5,-7.4,-322.5,-1.340,-1.023,1.942

# ClN1C=CC=CC1

Energy above the relaxed shape: 473 zJ

atom,x (pm),y (pm),z (pm),Fx (nN),Fy (nN),Fz (nN)
Cl1,-60.7,66.6,273.0,-0.376,0.354,0.165
N2,-43.1,61.0,97.7,3.499,2.337,3.863
C3,105.1,62.5,71.3,-5.731,-1.613,1.277
C4,123.7,21.0,-54.8,17.848,6.807,9.940
C5,32.6,5.3,-140.3,-12.026,-9.292,-15.725
C6,-82.8,-61.1,-97.5,0.115,4.242,-2.183
C7,-116.9,-50.5,53.5,3.099,-2.981,-6.421
H8,167.5,94.3,156.0,-0.300,-0.492,-1.517
H9,231.4,43.7,-81.0,-1.853,-1.264,-0.464
H10,64.4,-20.6,-263.1,-1.627,1.917,5.894
H11,-154.2,-101.0,-171.0,0.453,0.196,1.003
H12,-219.2,-26.0,56.3,-1.992,-0.712,1.302
H13,-79.0,-153.3,71.9,-1.109,0.501,2.862